Calculated deprotonation enthalpies of O=[N+]([O-])C1CCCC(C2CC2)N1 (isolated molecules, 298.15 K, machine-learned potential, ±2 kJ/mol):

ion formed	atom	deprotonation enthalpy (kJ/mol)
O=[N+]([O-])[C-]1CCCC(C2CC2)N1	C	1491